**Conformers (computed, isolated molecules, atoms numbered as in the SMILES, hydrogens last, machine-learned potential, ±0.1 kcal/mol)**

**CC[C@H]1CNC[C@@H](N)CSC1**

| conformer | shape | ΔE (kcal/mol) |
| --- | --- | --- |
| 1 | C1-C2-C3-C4 166°; C6-C7-N8-H24 178° | 0.00 |
| 2 | C1-C2-C3-C4 175°; C6-C7-N8-H24 -61° | 0.10 |
| 3 | C1-C2-C3-C4 173°; C6-C7-N8-H24 57° | 1.38 |
| 4 | C1-C2-C3-C4 171°; C6-C7-N8-H24 57° | 1.53 |
| 5 | C1-C2-C3-C4 173°; C6-C7-N8-H24 62° | 2.38 |

**CC[C@H]1CNC[C@]1(OC)C(C)(C)C**

| conformer | shape | ΔE (kcal/mol) |
| --- | --- | --- |
| 1 | C1-C2-C3-C4 75°; C6-C7-O8-C9 30°; C6-C7-C10-C11 178° | 0.00 |
| 2 | C1-C2-C3-C4 168°; C6-C7-O8-C9 24°; C6-C7-C10-C11 57° | 1.02 |
| 3 | C1-C2-C3-C4 54°; C6-C7-O8-C9 -18°; C6-C7-C10-C11 -76° | 1.54 |

**CC[C@H]1CNC[C@H]1N(N)[C@H](C)CS**

| conformer | shape | ΔE (kcal/mol) |
| --- | --- | --- |
| 1 | C1-C2-C3-C4 -58°; C6-C7-N8-N9 -170°; C7-N8-N9-H26 -80°; C7-N8-C10-C11 -67°; N8-C10-C12-S13 -62° | 0.00 |
| 2 | C1-C2-C3-C4 -56°; C6-C7-N8-N9 -174°; C7-N8-N9-H26 36°; C7-N8-C10-C11 -65°; N8-C10-C12-S13 -167° | 1.29 |
| 3 | C1-C2-C3-C4 79°; C6-C7-N8-N9 -63°; C7-N8-N9-H26 -37°; C7-N8-C10-C11 -156°; N8-C10-C12-S13 -65° | 1.65 |
| 4 | C1-C2-C3-C4 81°; C6-C7-N8-N9 -59°; C7-N8-N9-H26 155°; C7-N8-C10-C11 -172°; N8-C10-C12-S13 -165° | 1.89 |
| 5 | C1-C2-C3-C4 76°; C6-C7-N8-N9 -61°; C7-N8-N9-H26 81°; C7-N8-C10-C11 -156°; N8-C10-C12-S13 -73° | 2.48 |